## Computed enthalpies of isomers (isolated molecules, 298.15 K)

### C8H7F3N2O (±0.01 eV)

isomer	relative enthalpy (eV)
C=C/C=C/c1c[nH]nc1OC(F)(F)F	0.000
C=C/C=C\c1c[nH]nc1OC(F)(F)F	0.087

### C11H14N4O3 (±0.012 eV)

isomer	relative enthalpy (eV)
O=C(N[C@H]1CNC[C@H](C(=O)O)C1)c1cccnn1	0.000
O=C(N[C@H]1CNC[C@@H](C(=O)O)C1)c1cccnn1	0.030

### C14H11F3S (±0.03 eV)

isomer	relative enthalpy (eV)
CSc1cccc(-c2ccc(C(F)(F)F)cc2)c1	0.000
FC(F)(F)c1ccc([C@H](S)c2ccccc2)cc1	0.119
C=C(C)c1ccc(-c2ccc(C(F)(F)F)cc2)s1	0.465
C/C(=C/c1cccs1)c1ccc(C(F)(F)F)cc1	0.576
C=CCc1ccc(-c2ccc(C(F)(F)F)cc2)s1	0.739

### C5H9NO3 (±0.008 eV)

isomer	relative enthalpy (eV)
O=[N+]([O-])[C@H]1CC[C@@H](O)C1	0.000
O=[N+]([O-])[C@H]1CC[C@H](O)C1	0.028

### C7H9NO2 (±0.02 eV)

isomer	relative enthalpy (eV)
CC(=O)CCC(=O)CC#N	0.000
CCOc1cccnc1O	0.032
CC(=O)/C=C\[C@H](O)CC#N	0.624
COc1ccc(OC)nc1	0.631
CC(=O)CC=C=CC(N)=O	0.703
CC(=O)C/C=C\[C@H](O)C#N	0.899
N/C=C\[C@H](O)c1ccco1	1.075
C#C[C@H]1CO[C@H](C(N)=O)C1	1.254
CC#C/C=N/CCC(=O)O	1.355
C#CCC(=N)CC(=O)OC	1.706
C#CCC(=N)OCC(C)=O	1.876
CC#C[C@](O)(CC#N)OC	2.018

### C8H8N2O5 (±0.03 eV)

isomer	relative enthalpy (eV)
COC(=O)c1nc(O)cc(OC(C)=O)n1	0.000
COC(=O)c1cc(OC)nnc1C(=O)O	1.260
COC(=O)c1cc(C(=O)O)c(OC)nn1	1.324
COC(=O)N1[C@H](C=O)[C@H]1C(=O)OCC#N	2.214
O=C(O)[C@H](O)Nc1ccc([N+](=O)[O-])cc1	2.717
O=C(O)[C@H](N[N+](=O)[O-])Oc1ccccc1	3.703
COc1nccc(COC=O)c1[N+](=O)[O-]	3.814
COc1ccc(N(C(=O)O)[N+](=O)[O-])cc1	3.836
C[C@H](Oc1cccc([N+](=O)[O-])c1)[N+](=O)[O-]	6.062
O=[N+]([O-])COCc1ccc([N+](=O)[O-])cc1	6.345
Nc1ccc(CC(=O)OO[N+](=O)[O-])cc1	6.347
C[C@H](O[N+](=O)[O-])c1ccc([N+](=O)[O-])cc1	6.894

### C11H14O2S2 (±0.03 eV)

isomer	relative enthalpy (eV)
Cc1ccc(CSSCCC(=O)O)cc1	0.000
CC(=O)OCSSCc1ccc(C)cc1	0.412
CO[C@H]1SCc2ccc(SC)cc2[C@H]1O	1.398
C[S@](=O)CSC(=O)CCc1ccccc1	1.441
CSc1cccc(/C=C/CS(C)(=O)=O)c1	1.652
Cc1ccc(COC(=S)C[S@](C)=O)cc1	2.031
C=C[C@H](OC/C=C/c1cccs1)[S@](C)=O	3.539
C=C[C@H](OC/C=C/[S@@](C)=O)c1cccs1	3.651

### C9H14OS (±0.009 eV)

isomer	relative enthalpy (eV)
COC/C=C/C=C/C=C\SC	0.000
COC/C=C/C=C/C=C/SC	0.006
COC/C=C/C=C\C=C/SC	0.058
COC/C=C/C=C\C=C\SC	0.063